Calculated positions (Å), a relaxed molecule. Atoms in the order of the SMILES, hydrogens last

C=C(CO/C=C\c1ccc(C)cc1)C(=O)O

30
C=C(CO/C=C\c1ccc(C)cc1)C(=O)O
C -1.473 0.855 2.250
C -0.498 1.018 3.145
C 0.957 0.756 2.856
O 1.149 0.229 1.557
C 0.926 -1.109 1.458
C 0.664 -1.740 0.307
C 0.493 -1.185 -1.033
C 0.718 0.159 -1.364
C 0.525 0.608 -2.665
C 0.106 -0.249 -3.680
C -0.124 0.253 -5.076
C -0.111 -1.587 -3.353
C 0.079 -2.045 -2.058
C -0.760 1.484 4.525
O 0.107 1.614 5.355
O -2.054 1.754 4.781
H -2.499 1.060 2.514
H -1.250 0.514 1.249
H 1.372 0.083 3.610
H 1.521 1.685 2.903
H 1.000 -1.660 2.391
H 0.553 -2.813 0.396
H 1.056 0.846 -0.604
H 0.713 1.649 -2.895
H -1.159 0.569 -5.212
H 0.083 -0.523 -5.811
H 0.514 1.109 -5.295
H -0.428 -2.280 -4.123
H -0.093 -3.090 -1.830
H -2.086 2.039 5.703